# Calculated vibrations (isolated molecules, harmonic)

## O=C(O)[C@H](NCO)C1CCC1, C7H13NO3

Frequencies (harmonic, cm-1): 38, 70, 92, 110, 141, 167, 191, 200, 298, 307, 365, 413, 531, 557, 652, 674, 722, 769, 778, 837, 864, 900, 928, 939, 953, 967, 1010, 1033, 1056, 1091, 1117, 1148, 1194, 1196, 1232, 1242, 1261, 1272, 1280, 1288, 1291, 1299, 1322, 1336, 1395, 1408, 1453, 1482, 1492, 1507, 1517, 1536, 1837, 3029, 3051, 3058, 3068, 3076, 3080, 3080, 3113, 3132, 3146, 3535, 3572, 3843
Zero-point energy: 541.6 kJ/mol
Entropy at 298.15 K (vibrations below 60 cm^-1 counted as 60): 443.0 J/(mol K)
Rotational constants (GHz): 1.217, 0.977, 0.653

## CN(C)N1CCN(C(C)(C)C)CC1, C10H23N3

Frequencies (harmonic, cm-1): 27, 60, 104, 153, 179, 211, 242, 251, 261, 268, 278, 280, 301, 312, 343, 358, 389, 413, 454, 471, 475, 483, 519, 531, 605, 744, 782, 829, 876, 916, 926, 942, 957, 973, 994, 1029, 1043, 1045, 1049, 1088, 1091, 1114, 1129, 1148, 1179, 1187, 1223, 1227, 1249, 1255, 1265, 1279, 1296, 1316, 1326, 1345, 1365, 1384, 1395, 1403, 1411, 1421, 1427, 1437, 1458, 1484, 1486, 1489, 1491, 1493, 1501, 1503, 1503, 1506, 1512, 1512, 1518, 1520, 1533, 2947, 2955, 2958, 2959, 2967, 2979, 3035, 3038, 3043, 3080, 3082, 3085, 3104, 3107, 3109, 3115, 3117, 3117, 3123, 3129, 3129, 3130, 3145
Zero-point energy: 873.2 kJ/mol
Entropy at 298.15 K (vibrations below 60 cm^-1 counted as 60): 487.8 J/(mol K)
Rotational constants (GHz): 1.889, 0.394, 0.382

## O/N=C/[C@H]1C[C@@H]2CCNNC[C@H]2C1, C9H17N3O

Frequencies (harmonic, cm-1): 13, 61, 85, 146, 171, 208, 231, 271, 289, 310, 348, 379, 389, 437, 481, 491, 526, 579, 639, 669, 742, 800, 830, 879, 883, 918, 931, 938, 956, 974, 978, 1025, 1055, 1060, 1071, 1097, 1116, 1137, 1141, 1166, 1196, 1202, 1230, 1260, 1263, 1278, 1281, 1293, 1312, 1315, 1329, 1341, 1343, 1362, 1382, 1395, 1404, 1409, 1446, 1476, 1492, 1494, 1502, 1502, 1504, 1518, 1704, 2952, 2972, 3021, 3024, 3030, 3037, 3039, 3056, 3076, 3082, 3089, 3090, 3095, 3105, 3436, 3527, 3848
Zero-point energy: 700.6 kJ/mol
Entropy at 298.15 K (vibrations below 60 cm^-1 counted as 60): 457.7 J/(mol K)
Rotational constants (GHz): 1.913, 0.364, 0.337

## C=CCC(=O)OC(=O)CCN, C7H11NO3

Frequencies (harmonic, cm-1): 30, 40, 51, 67, 83, 141, 169, 218, 260, 288, 310, 390, 429, 492, 515, 566, 583, 680, 707, 844, 871, 881, 908, 942, 950, 960, 988, 1016, 1068, 1076, 1125, 1149, 1166, 1227, 1241, 1260, 1324, 1357, 1360, 1406, 1436, 1443, 1454, 1473, 1510, 1659, 1701, 1793, 1870, 3013, 3034, 3060, 3094, 3109, 3110, 3148, 3180, 3244, 3513, 3598
Zero-point energy: 470.0 kJ/mol
Entropy at 298.15 K (vibrations below 60 cm^-1 counted as 60): 466.5 J/(mol K)
Rotational constants (GHz): 2.163, 0.540, 0.466

## CC#C[C@H]1CC[C@H](Br)C1=O, C8H9BrO

Frequencies (harmonic, cm-1): 17, 29, 66, 97, 149, 181, 246, 288, 323, 399, 434, 478, 566, 623, 650, 685, 805, 823, 875, 915, 992, 1020, 1056, 1058, 1070, 1127, 1151, 1166, 1200, 1221, 1250, 1292, 1317, 1345, 1356, 1421, 1484, 1492, 1493, 1500, 1814, 2315, 3045, 3050, 3072, 3090, 3125, 3126, 3132, 3139, 3156
Zero-point energy: 393.1 kJ/mol
Entropy at 298.15 K (vibrations below 60 cm^-1 counted as 60): 437.8 J/(mol K)
Rotational constants (GHz): 2.580, 0.438, 0.406

## CC(C)CN(C)COC(=O)c1coc([C@H](C)C[Si](C)(C)C)n1, C16H30N2O3Si

Frequencies (harmonic, cm-1): 6, 15, 24, 29, 41, 55, 62, 70, 97, 101, 121, 134, 151, 152, 166, 172, 183, 197, 204, 208, 216, 219, 220, 228, 239, 240, 248, 252, 278, 315, 328, 368, 390, 408, 421, 439, 460, 490, 552, 607, 613, 624, 635, 680, 691, 701, 711, 717, 763, 778, 785, 827, 832, 836, 840, 864, 870, 876, 880, 908, 922, 930, 939, 948, 977, 983, 1002, 1014, 1050, 1072, 1093, 1103, 1139, 1142, 1154, 1169, 1178, 1189, 1209, 1229, 1237, 1267, 1277, 1288, 1288, 1296, 1334, 1344, 1348, 1351, 1355, 1356, 1364, 1380, 1406, 1413, 1414, 1425, 1428, 1449, 1457, 1460, 1462, 1464, 1471, 1474, 1481, 1489, 1494, 1498, 1503, 1504, 1506, 1509, 1511, 1518, 1523, 1622, 1632, 1765, 2971, 2995, 3009, 3020, 3025, 3025, 3025, 3026, 3030, 3039, 3050, 3054, 3075, 3081, 3092, 3097, 3102, 3102, 3104, 3108, 3109, 3110, 3112, 3114, 3119, 3124, 3125, 3131, 3145, 3305
Zero-point energy: 1170.9 kJ/mol
Entropy at 298.15 K (vibrations below 60 cm^-1 counted as 60): 748.8 J/(mol K)
Rotational constants (GHz): 0.331, 0.140, 0.113